Computed conformers of C1CC[C@@H]2SC[C@@H]3CCCN[C@]32CC1 (gas phase, atoms numbered as in the SMILES, hydrogens last, ±0.4 kJ/mol):

| conformer | shape | energy above the lowest (kJ/mol) |
| --- | --- | --- |
| 1 | C6 on C7 equatorial; C13 on C12 axial; C4 on C12 equatorial | 0.00 |
| 2 | C6 on C7 equatorial; C13 on C12 axial; C4 on C12 equatorial | 21.05 |
| 3 | differs in other angles | 23.38 |
| 4 | differs in other angles | 27.65 |